Vibrations, calculated (isolated molecules, harmonic)

CN(CN)[C@]12C[C@H](S(N)(=O)=O)[C@H](CNc3ccc[nH]3)O[C@@H]1CCO2, C14H25N5O4S:

Frequencies (harmonic, cm-1): 23, 32, 46, 80, 85, 99, 118, 148, 149, 155, 178, 188, 196, 215, 236, 254, 270, 291, 298, 306, 335, 341, 356, 370, 372, 398, 415, 427, 439, 447, 484, 497, 508, 520, 563, 590, 617, 624, 633, 647, 668, 694, 700, 700, 721, 751, 763, 788, 824, 848, 858, 864, 884, 895, 901, 949, 956, 963, 978, 989, 1002, 1019, 1027, 1045, 1055, 1063, 1088, 1096, 1112, 1127, 1130, 1141, 1145, 1148, 1162, 1171, 1185, 1188, 1198, 1210, 1221, 1242, 1251, 1262, 1265, 1286, 1295, 1298, 1302, 1321, 1344, 1351, 1362, 1366, 1382, 1385, 1396, 1408, 1411, 1429, 1430, 1450, 1460, 1474, 1494, 1505, 1516, 1522, 1528, 1531, 1534, 1536, 1544, 1574, 1632, 1656, 2974, 2977, 2980, 2994, 3045, 3046, 3048, 3068, 3089, 3096, 3098, 3110, 3112, 3140, 3154, 3162, 3249, 3262, 3280, 3457, 3504, 3512, 3599, 3609, 3688
Zero-point energy: 261.9 kcal/mol
Entropy at 298.15 K (vibrations below 60 cm^-1 counted as 60): 642.5 J/(mol K)
Rotational constants (GHz): 0.433, 0.138, 0.118

CN(CN)[C@]12C[C@@H](S(N)(=O)=O)[C@@H](CNc3ccc[nH]3)O[C@H]1CCO2, C14H25N5O4S:

Frequencies (harmonic, cm-1): 26, 50, 59, 68, 72, 94, 115, 132, 140, 143, 168, 175, 193, 204, 221, 241, 254, 263, 271, 294, 296, 326, 334, 354, 372, 401, 426, 440, 448, 464, 498, 514, 537, 548, 571, 602, 623, 639, 646, 660, 676, 687, 710, 718, 739, 763, 783, 811, 828, 836, 864, 866, 886, 892, 897, 934, 937, 965, 968, 973, 996, 1021, 1031, 1038, 1042, 1063, 1084, 1092, 1097, 1115, 1127, 1133, 1141, 1144, 1148, 1155, 1167, 1169, 1183, 1210, 1225, 1240, 1252, 1269, 1276, 1280, 1293, 1305, 1320, 1326, 1336, 1346, 1365, 1369, 1374, 1388, 1394, 1394, 1397, 1425, 1437, 1444, 1450, 1469, 1489, 1497, 1498, 1503, 1508, 1524, 1535, 1536, 1539, 1545, 1633, 1652, 2998, 3000, 3012, 3017, 3019, 3046, 3058, 3069, 3078, 3089, 3098, 3113, 3131, 3134, 3141, 3155, 3243, 3257, 3278, 3404, 3506, 3555, 3583, 3598, 3610
Zero-point energy: 261.3 kcal/mol
Entropy at 298.15 K (vibrations below 60 cm^-1 counted as 60): 651.9 J/(mol K)
Rotational constants (GHz): 0.424, 0.143, 0.125

CC(=O)N/C=C/C=C\[S@](C)=O, C7H11NO2S:

Frequencies (harmonic, cm-1): 29, 37, 50, 69, 84, 157, 172, 207, 223, 265, 293, 327, 351, 408, 484, 504, 541, 608, 625, 662, 687, 720, 728, 881, 949, 959, 961, 976, 1003, 1017, 1058, 1088, 1128, 1211, 1243, 1253, 1304, 1316, 1329, 1390, 1406, 1454, 1471, 1476, 1496, 1525, 1641, 1698, 1770, 3045, 3055, 3130, 3136, 3154, 3160, 3166, 3169, 3204, 3212, 3640
Zero-point energy: 109.1 kcal/mol
Entropy at 298.15 K (vibrations below 60 cm^-1 counted as 60): 481.0 J/(mol K)
Rotational constants (GHz): 2.903, 0.304, 0.285